**Computed enthalpies of isomers (isolated molecules, 298.15 K, ±0.009 eV)**

C8H8N2O2S:

isomer: relative enthalpy (eV)
NC(=O)[C@@H]1C(=O)N[C@H]1c1cccs1: 0.000
NC(=O)[C@@H]1C(=O)N[C@@H]1c1cccs1: 0.069

C7H7ClO2:

CC#CCC(=O)/C=C(\O)Cl: 0.000
CC#CCC(=O)/C=C(/O)Cl: 0.523